**Calculated bond dissociation enthalpy by substituent (isolated molecules, 298.15 K, ±0.02 eV)**

substituent     molecule                      product                               bond dissociation enthalpy (eV)
isopropenyl     C=C(C)c1ccnc(B(O)O)n1         C=C(C)c1[c]cnc(B(O)O)n1 + [H]         4.892
4-chlorophenyl  OB(O)c1nccc(-c2ccc(Cl)cc2)n1  OB(O)c1nc[c]c(-c2ccc(Cl)cc2)n1 + [H]  4.895
ethyl           CCc1ccnc(B(O)O)n1             CCc1[c]cnc(B(O)O)n1 + [H]             4.940
H               OB(O)c1ncccn1                 OB(O)c1nc[c]cn1 + [H]                 4.956
benzyl          OB(O)c1nccc(Cc2ccccc2)n1      OB(O)c1nc[c]c(Cc2ccccc2)n1 + [H]      4.967
chloro          OB(O)c1nccc(Cl)n1             OB(O)c1nc[c]c(Cl)n1 + [H]             5.020

substituent  molecule                       product                                bond dissociation enthalpy (eV)
isopropyl    CC(C)c1cccc2ccc(C(N)=O)cc12    CC(C)c1cccc2ccc(C(N)=O)[c]c12 + [H]    4.746
acetamido    CC(=O)Nc1cccc2ccc(C(N)=O)cc12  CC(=O)Nc1cccc2ccc(C(N)=O)[c]c12 + [H]  4.763
ethyl        CCc1cccc2ccc(C(N)=O)cc12       CCc1cccc2ccc(C(N)=O)[c]c12 + [H]       4.768
vinyl        C=Cc1cccc2ccc(C(N)=O)cc12      C=Cc1cccc2ccc(C(N)=O)[c]c12 + [H]      4.771
mercapto     NC(=O)c1ccc2cccc(S)c2c1        NC(=O)c1[c]c2c(S)cccc2cc1 + [H]        4.779
methyl       Cc1cccc2ccc(C(N)=O)cc12        Cc1cccc2ccc(C(N)=O)[c]c12 + [H]        4.783
acetoxy      CC(=O)Oc1cccc2ccc(C(N)=O)cc12  CC(=O)Oc1cccc2ccc(C(N)=O)[c]c12 + [H]  4.846
fluoro       NC(=O)c1ccc2cccc(F)c2c1        NC(=O)c1[c]c2c(F)cccc2cc1 + [H]        4.863

substituent  molecule            product                     bond dissociation enthalpy (eV)
2-thienyl    C=C(C)CC(N)c1cccs1  [CH2]C(=C)C + N[CH]c1cccs1  2.493
carboxy      C=C(C)CC(N)C(=O)O   [CH2]C(=C)C + N[CH]C(=O)O   2.521
cyano        C=C(C)CC(N)C#N      [CH2]C(=C)C + N#C[CH]N      2.653
H            C=C(C)CCN           [CH2]C(=C)C + [CH2]N        3.010
cyanomethyl  C=C(C)CC(N)CC#N     [CH2]C(=C)C + N#CC[CH]N     3.079
acetoxy      C=C(C)CC(N)OC(C)=O  [CH2]C(=C)C + CC(=O)O[CH]N  3.292